Conformers of CCc1c(/C=N/C2CCCCC2)ccc(P(C)C)c1N, calculated (gas phase, atoms numbered as in the SMILES, hydrogens last, ±0.4 kJ/mol)

{"conformer": "1", "shape": "C1-C2-C3-C4 -93°; C3-C4-C5-N6 16°; C5-N6-C7-C8 122°; C14-C15-P16-C17 -101°; C15-C19-N20-H46 28°; N6 on C7 equatorial", "energy_above_the_lowest_kj_per_mol": 0.00}
{"conformer": "2", "shape": "C1-C2-C3-C4 -97°; C3-C4-C5-N6 17°; C5-N6-C7-C8 119°; C14-C15-P16-C17 0°; C15-C19-N20-H46 -162°; N6 on C7 equatorial", "energy_above_the_lowest_kj_per_mol": 0.92}
{"conformer": "3", "shape": "C1-C2-C3-C4 91°; C3-C4-C5-N6 173°; C5-N6-C7-C8 119°; C14-C15-P16-C17 101°; C15-C19-N20-H46 -154°; N6 on C7 equatorial", "energy_above_the_lowest_kj_per_mol": 2.72}
{"conformer": "4", "shape": "C1-C2-C3-C4 97°; C3-C4-C5-N6 -18°; C5-N6-C7-C8 -4°; C14-C15-P16-C17 0°; C15-C19-N20-H46 33°; N6 on C7 equatorial", "energy_above_the_lowest_kj_per_mol": 11.28}
{"conformer": "5", "shape": "C1-C2-C3-C4 -95°; C3-C4-C5-N6 -174°; C5-N6-C7-C8 117°; C14-C15-P16-C17 -135°; C15-C19-N20-H46 -160°; N6 on C7 equatorial", "energy_above_the_lowest_kj_per_mol": 20.13}